# Bonds broken and formed, calculated (isolated molecules, 298.15 K, bond dissociation enthalpies in kJ/mol, machine-learned potential, ±1.8 kJ/mol)

NC(CCO)C(=O)O + CCl (chloromethane) → CC(CCO)C(=O)O + NCl
Broken: C-N in NC(CCO)C(=O)O 342.1, C-Cl in CCl (chloromethane) 349.7
Formed: C-C in CC(CCO)C(=O)O 346.0, N-Cl in NCl 256.4
ΔH = 691.8 - 602.4 = 89.4 kJ/mol

N#CCNCS + N (ammonia) → NNCS + CC#N (acetonitrile)
Broken: N-C in N#CCNCS 311.9, N-H in N (ammonia) 448.6
Formed: N-N in NNCS 277.0, C-H in CC#N (acetonitrile) 403.1
ΔH = 760.5 - 680.1 = 80.4 kJ/mol

C#CCC(C)S + Br (hydrogen bromide) → CC(S)Br + C#CC (propyne)
Broken: C-C in C#CCC(C)S 305.3, Br-H in Br (hydrogen bromide) 364.7
Formed: C-Br in CC(S)Br 264.9, C-H in C#CC (propyne) 382.9
ΔH = 670.0 - 647.8 = 22.2 kJ/mol